**Calculated deprotonation enthalpies (isolated molecules, 298.15 K, from a machine-learned potential, ±0.02 eV)**

**FC(F)C1NCCCO1**

ion formed        atom  deprotonation enthalpy (eV)
FC(F)C1[N-]CCCO1  N     16.170

**CN(C)c1cccc(O)n1**

ion formed           atom  deprotonation enthalpy (eV)
CN(C)c1cccc([O-])n1  O     15.161

**CCc1nc(C(C)=O)cs1**

ion formed              atom  deprotonation enthalpy (eV)
[CH2-]C(=O)c1csc(CC)n1  C     15.730